Electron affinities of radicals (computed, gas phase, 298.15 K, machine-learned potential, ±0.02 eV)

{"radical": "CS(=O)(=O)c1cccc(CC[NH])c1", "anion": "CS(=O)(=O)c1cccc(CC[NH-])c1", "electron_affinity_ev": 1.481}
{"radical": "[CH2]S(=O)(=O)c1cccc(CCN)c1", "anion": "[CH2-]S(=O)(=O)c1cccc(CCN)c1", "electron_affinity_ev": 2.415}
{"radical": "[CH2]S(=O)(=O)c1cccc(CCF)c1", "anion": "[CH2-]S(=O)(=O)c1cccc(CCF)c1", "electron_affinity_ev": 2.485}